Geometry, computed (gas phase, Å, at the energy minimum)

45
C16H23NO3S2
H -0.083 -5.056 -0.845
H 1.784 1.645 -0.072
C -0.294 -4.003 -0.656
H 1.613 -1.315 -1.032
H 0.182 1.182 -2.009
H -1.674 1.903 1.187
C 0.591 -1.243 -0.647
C 0.118 2.806 2.003
H 0.989 1.617 3.593
H 0.764 -3.380 -2.393
C -0.392 -1.695 -1.765
S -1.427 -3.962 -3.119
H -0.310 0.041 0.743
C -0.357 1.127 -1.063
C -0.505 2.553 -0.517
C 1.782 0.834 1.792
H 0.440 3.088 -0.651
H -1.288 -3.934 -0.212
H 1.954 -0.168 2.187
N 1.628 0.741 0.347
H 2.690 1.411 1.976
C -0.981 2.706 0.932
C 0.627 1.465 2.575
C 0.004 -1.084 -3.041
O 0.460 -2.050 0.515
H 0.690 -0.276 -5.046
C -0.401 3.605 3.175
H -1.213 3.065 -1.172
S -2.040 0.518 -1.412
C 0.360 0.181 -0.109
H -0.219 0.780 2.650
C 0.378 -0.671 -4.111
H 0.691 -3.898 1.269
C -1.805 -1.280 -1.355
H -2.543 -1.703 -2.033
O 0.608 4.154 3.890
O -1.554 3.738 3.491
H 1.742 -3.540 -0.115
H -1.569 3.621 0.990
H -2.000 -1.649 -0.349
H 0.974 3.361 1.608
C -0.229 -3.231 -1.965
C 0.730 -3.419 0.294
H 0.193 4.603 4.637
H -1.111 -3.190 -4.166
SMILES: C#C[C@]12CS[C@H]3CC[C@@H](C(=O)O)CCN[C@@H]3[C@H]1OCC[C@H]2S

24
C8H14N2
N 2.913 -0.080 2.260
H -1.000 2.192 1.789
H 1.989 -0.786 -1.122
H -1.926 -0.762 1.722
N -1.141 -0.910 -2.239
C 1.330 0.035 -0.832
C -0.600 -1.554 -1.040
H -1.149 1.240 -0.500
H 0.416 -1.069 0.763
H 2.994 1.388 -0.522
C 2.580 0.425 1.275
H -1.363 -2.076 -0.454
H 1.508 1.892 0.274
H -1.981 -0.398 -2.006
C -0.788 1.140 1.670
C -1.929 0.233 1.301
H -2.908 0.671 1.177
H -1.413 -1.609 -2.917
C 0.095 -0.535 -0.138
H 0.130 -2.299 -1.361
C 2.121 1.028 0.022
H -0.036 0.746 2.339
H 1.022 0.538 -1.749
C -0.865 0.551 0.288
SMILES: N#CCC[C@H](CN)C1CC1